## Isomers (calculated, gas phase, 298.15 K)

### C12H18O (±2 kJ/mol)

isomer: ΔH relative to the lowest isomer listed (kJ/mol)
C#CC[C@@H](C=C)C[C@H](C=C)COC: 355
O=C1CC[C@@H](C2CC2)C[C@H]1C1CC1: 161
CCOc1cccc(C(C)(C)C)c1: 21
CC(C)(CCO)Cc1ccccc1: 14
CC(C)c1cccc(CCCO)c1: 7
CCc1cc(CO)cc(C(C)C)c1: 3
CC(C)(C)c1ccc(CCO)cc1: 1
CC(C)(C)c1cccc(CCO)c1: 0

### C15H15NO (±1.1 kJ/mol)

c1ccc(O[C@@H]2CC[C@@H]2c2ccncc2)cc1: 8
c1ccc(O[C@@H]2CC[C@H]2c2ccncc2)cc1: 0

### C7H17NO (±1.7 kJ/mol)

COCCCCN(C)C: 87
COC[C@@H](CN)C(C)C: 39
C[C@@H](CCO)CCCN: 5
C[C@@H](CCN)CCCO: 4
CCC[C@@H](CN)CCO: 4
CC(C)[C@@H](CO)CCN: 0